## Proton affinities, calculated (isolated molecules, 298.15 K, ±0.018 eV)

### CN(C=CCl)CCO

| ion formed | atom | proton affinity (eV) |
| --- | --- | --- |
| C[NH+](C=CCl)CCO | N | 9.706 |

### Clc1ncns1

| ion formed | atom | proton affinity (eV) |
| --- | --- | --- |
| Clc1[nH+]cns1 | N | 8.678 |
| Clc1nc[nH+]s1 | N | 8.519 |

### nitrooxirane (O=[N+]([O-])C1CO1)

| ion formed | atom | proton affinity (eV) |
| --- | --- | --- |
| O=[N+]([O-])C1C[OH+]1 | O | 7.322 |